# Reaction enthalpies from bond strengths (calculated, gas phase, 298.15 K, bond dissociation enthalpies in kJ/mol, machine-learned potential, ±2 kJ/mol)

C=COC(=O)CN(C)C + F → C=COC(=O)CF + CNC
Broken: C-N in C=COC(=O)CN(C)C 309.9, F-H in F 570.3
Formed: C-F in C=COC(=O)CF 433.9, N-H in CNC 392.6
ΔH = 880.2 - 826.5 = 53.7 kJ/mol

C=CCCC(C=O)c1ccc(N)cc1 + CCl → C=CCC + Nc1ccc(C(C=O)CCl)cc1
Broken: C-C in C=CCCC(C=O)c1ccc(N)cc1 319.1, C-Cl in CCl 349.7
Formed: C-C in C=CCC 313.6, C-Cl in Nc1ccc(C(C=O)CCl)cc1 354.1
ΔH = 668.8 - 667.7 = 1.1 kJ/mol

CN(C)c1ccc([N+](=O)[O-])[nH]1 + Cl → CN(C)c1cc(Cl)c([N+](=O)[O-])[nH]1 + [H][H]
Broken: C-H in CN(C)c1ccc([N+](=O)[O-])[nH]1 507.7, Cl-H in Cl 431.1
Formed: C-Cl in CN(C)c1cc(Cl)c([N+](=O)[O-])[nH]1 421.0, H-H in [H][H] 435.4
ΔH = 938.8 - 856.4 = 82.4 kJ/mol

CSc1snnc1Br + [H][H] → CSc1cnns1 + Br
Broken: C-Br in CSc1snnc1Br 344.3, H-H in [H][H] 435.4
Formed: C-H in CSc1cnns1 487.3, Br-H in Br 364.7
ΔH = 779.7 - 852.0 = -72.3 kJ/mol